A relaxed molecule: calculated positions (Å); atoms in the order of the SMILES, hydrogens last

CC(=O)CCSC[SiH3]

Bonds of each atom but hydrogen, with their lengths:
C1: C2 1.506, H9 1.090, H10 1.086, H11 1.090
C2: C1 1.506, O3 1.212, C4 1.515
O3: C2 1.212
C4: C2 1.515, C5 1.515, H12 1.094, H13 1.093
C5: C4 1.515, S6 1.807, H14 1.089, H15 1.088
S6: C5 1.807, C7 1.801
C7: S6 1.801, Si8 1.876, H16 1.091, H17 1.092
Si8: C7 1.876, H18 1.474, H19 1.474, H20 1.477

atom x y z
C1 -3.799 0.433 -1.239
C2 -2.697 -0.142 -0.389
O3 -2.911 -0.966 0.473
C4 -1.299 0.369 -0.673
C5 -0.256 -0.261 0.227
S6 1.367 0.416 -0.187
C7 2.383 -0.475 1.003
Si8 4.185 0.019 0.833
H9 -3.833 1.516 -1.122
H10 -4.752 0.000 -0.950
H11 -3.602 0.229 -2.291
H12 -1.305 1.457 -0.560
H13 -1.074 0.179 -1.726
H14 -0.243 -1.342 0.093
H15 -0.480 -0.054 1.271
H16 2.042 -0.254 2.016
H17 2.287 -1.550 0.838
H18 4.670 -0.300 -0.522
H19 4.340 1.464 1.081
H20 4.977 -0.736 1.825